# Geometry (calculated, gas phase, Å, at the energy minimum)

48
C18H26N2O2
C -1.792 -0.432 0.923
C -0.577 3.504 -2.223
C 1.052 1.733 -1.483
N 1.257 -3.826 2.407
H -3.856 0.099 0.270
C 0.001 3.215 -3.571
C -0.146 3.786 -4.793
C 0.963 0.300 1.958
H 0.476 -1.127 4.271
H 1.013 -3.897 0.340
H -3.764 -1.339 1.381
C -0.369 2.264 -1.352
H 0.627 -0.238 -0.745
H -1.396 -0.388 3.019
H 1.759 2.549 -1.280
H -1.442 0.551 0.642
H -2.028 -2.383 -0.096
C 0.911 2.130 -3.775
H 1.882 1.497 -5.689
H 1.827 -1.799 0.847
H -1.054 1.467 -1.653
C 1.252 2.122 -5.089
H -1.634 3.759 -2.288
H 2.007 -1.492 3.471
C 1.347 0.558 -0.570
H 1.770 1.964 1.057
H -0.721 4.622 -5.147
C 0.929 -1.663 3.434
N 0.830 -1.938 0.971
H 1.055 0.818 2.908
O 1.305 1.258 -2.815
C 0.682 -3.158 3.569
H -0.564 2.495 -0.304
C -3.252 -0.697 0.678
C -1.141 -1.005 2.152
H -1.564 -1.993 2.349
H -0.067 4.356 -1.766
H 2.330 0.172 -0.858
O 0.599 3.141 -5.725
C -2.209 -1.324 -0.206
H 1.144 -4.828 2.486
H -0.396 -3.354 3.667
C 1.364 0.972 0.873
H -2.106 -0.953 -1.215
C 0.607 -3.350 1.190
H -0.477 -3.521 1.214
H 1.165 -3.532 4.470
C 0.399 -1.094 2.098
SMILES: C(=C/[C@]1(CC2CC2)CCNCN1)/C[C@@H]1CCc2cocc2O1